Tautomers, computed (gas phase, 298.15 K, ±0.5 kcal/mol)

| tautomer A | tautomer B | ΔH (A to B) (kcal/mol) | ΔG (A to B) (kcal/mol) | B at equilibrium (%) |
| --- | --- | --- | --- | --- |
| O=C(CBr)OP(=O)(O)O | O=P(O)(O)OC(O)=CBr | 20.6 | 20.3 | <1 |
| Nc1noc(F)c1N | N=c1[nH]oc(F)c1N | 18.2 | 18.4 | <1 |
| COCOC(=O)C(O)C1CC1 | COCOC(O)C(=O)C1CC1 | 9.0 | 9.5 | <1 |
| COCOC(=O)C(O)C1CC1 | COCOC(O)C(O)=C1CC1 | 33.2 | 32.6 | <1 |
| COCOC(=O)C(O)C1CC1 | COCOC(O)=C(O)C1CC1 | 26.7 | 26.6 | <1 |
| CC(=O)CC(S)CCCc1ccccc1 | C=C(O)CC(S)CCCc1ccccc1 | 12.8 | 13.1 | <1 |
| CC(=O)CC(S)CCCc1ccccc1 | CC(O)=CC(S)CCCc1ccccc1 | 9.3 | 10.0 | <1 |
| CC(C)(C)CC(=O)CC1CC1 | CC(C)(C)C=C(O)CC1CC1 | 11.3 | 11.4 | <1 |
| CC(C)(C)CC(=O)CC1CC1 | CC(C)(C)CC(O)=CC1CC1 | 8.4 | 8.6 | <1 |
| CC(NC(=O)c1ccccc1)N(C)C | CC(N=C(O)c1ccccc1)N(C)C | 8.7 | 9.7 | <1 |